# Reaction thermochemistry, calculated (isolated molecules, 298.15 K, ±0.6 kcal/mol)

reaction	type	reaction enthalpy (kcal/mol)	ΔG (kcal/mol)	log10 K
CS(=O)C1C=COC1 + hydrogen bromide (Br) ⇌ CS(=O)C1COC(Br)C1	addition of hydrogen bromide to the C=C bond	-16.5	-5.8	4.3
CS(=O)C1C=COC1 + chlorine (ClCl) ⇌ O=S(CCl)C1C=COC1 + hydrogen chloride (Cl)	chlorination of a saturated carbon	-24.2	-23.7	17.4
CS(=O)C1C=COC1 + water (O) ⇌ CS(=O)C1COC(O)C1	addition of water to the C=C bond	-14.5	-3.3	2.4
CS(=O)C1C=COC1 + hydrogen bromide (Br) ⇌ CS(=O)C1COCC1Br	addition of hydrogen bromide to the C=C bond	-10.5	0.4	-0.3
COCN(C)C + chlorine (ClCl) ⇌ CN(C)COCCl + hydrogen chloride (Cl)	chlorination of a saturated carbon	-32.7	-32.1	23.5
COCN(C)C + chlorine (ClCl) ⇌ COCN(C)CCl + hydrogen chloride (Cl)	chlorination of a saturated carbon	-33.7	-33.2	24.3